**Acidities, calculated (gas phase, 298.15 K, from a machine-learned potential, ±0.5 kcal/mol)**

C=CCC=CC(N)=O:

ion formed         atom  deprotonation enthalpy (kcal/mol)
C=CCC=CC([NH-])=O  N     357.6

C=CCC=CCC(=O)O:

ion formed          atom  deprotonation enthalpy (kcal/mol)
C=CCC=CCC(=O)[O-]   O     342.6
C=CCC=C[CH-]C(=O)O  C     352.7

C=CCC=CCCO:

ion formed     atom  deprotonation enthalpy (kcal/mol)
C=CCC=CCC[O-]  O     371.7